# Enthalpies of homolysis, computed (gas phase, 298.15 K, ±0.6 kcal/mol)

## CC#Cc1cc(-c2ccc(N)cc2)no1

bond  radicals formed                                      enthalpy of homolysis (kcal/mol)
C-C   [C]#CC + Nc1ccc(-c2c[c]on2)cc1                       144.9
C-C   CC#Cc1c[c]no1 + Nc1cc[c]cc1                          125.0
C-C   methyl radical ([CH3]) + [C]#Cc1cc(-c2ccc(N)cc2)no1  124.3
C-H   CC#Cc1[c]c(-c2ccc(N)cc2)no1 + hydrogen atom ([H])    120.9
C-H   CC#Cc1cc(-c2c[c]c(N)cc2)no1 + hydrogen atom ([H])    113.3
C-H   CC#Cc1cc(-c2[c]cc(N)cc2)no1 + hydrogen atom ([H])    112.4
C-N   CC#Cc1cc(-c2cc[c]cc2)no1 + amino radical ([NH2])     105.0
N-H   CC#Cc1cc(-c2ccc([NH])cc2)no1 + hydrogen atom ([H])   90.3
C-H   [CH2]C#Cc1cc(-c2ccc(N)cc2)no1 + hydrogen atom ([H])  88.5

## CC(=O)NC1CCC(Br)CC1

bond  radicals formed                                enthalpy of homolysis (kcal/mol)
N-H   CC(=O)[N]C1CCC(Br)CC1 + hydrogen atom ([H])    107.5
C-H   CC(=O)NC1[CH]CC(Br)CC1 + hydrogen atom ([H])   99.9
C-H   [CH2]C(=O)NC1CCC(Br)CC1 + hydrogen atom ([H])  98.8
C-H   CC(=O)NC1CC[C](Br)CC1 + hydrogen atom ([H])    97.9
C-H   CC(=O)NC1C[CH]C(Br)CC1 + hydrogen atom ([H])   97.3
C-N   acetyl radical (C[C]=O) + [NH]C1CCC(Br)CC1     97.1
C-N   CC([NH])=O + BrC1CC[CH]CC1                     96.6
C-H   CC(=O)N[C]1CCC(Br)CC1 + hydrogen atom ([H])    95.3
C-C   methyl radical ([CH3]) + O=[C]NC1CCC(Br)CC1    88.3
C-Br  CC(=O)NC1CC[CH]CC1 + bromine atom ([Br])       72.2